# Computed heats of reaction (isolated molecules, 298.15 K, ±0.7 kcal/mol)

{"reaction": "C#Cc1ccc2cccc(C(N)=O)c2c1 + ClCl (chlorine) → C#Cc1ccc2cccc(C(N)=O)c2c1Cl + Cl (hydrogen chloride)", "reaction_enthalpy_kcal_per_mol": -22.4, "gibbs_energy_of_reaction_kcal_per_mol": -21.6}
{"reaction": "C#Cc1ccc2cccc(C(N)=O)c2c1 + O[N+](=O)[O-] (nitric acid) → C#Cc1ccc2c([N+](=O)[O-])ccc(C(N)=O)c2c1 + O (water)", "reaction_enthalpy_kcal_per_mol": -25.4, "gibbs_energy_of_reaction_kcal_per_mol": -24.1}
{"reaction": "CS(=O)(=O)CC(O)Cc1ccccc1 + C (methane) → CCS(C)(=O)=O + OCCc1ccccc1 ((2-hydroxyethyl)benzene)", "reaction_enthalpy_kcal_per_mol": 8.2, "gibbs_energy_of_reaction_kcal_per_mol": 4.7}
{"reaction": "CS(=O)(=O)CC(O)Cc1ccccc1 + O[N+](=O)[O-] (nitric acid) → CS(=O)(=O)CC(O)Cc1cccc([N+](=O)[O-])c1 + O (water)", "reaction_enthalpy_kcal_per_mol": -30.2, "gibbs_energy_of_reaction_kcal_per_mol": -28.4}
{"reaction": "Oc1ccccc1 (phenol) + O[N+](=O)[O-] (nitric acid) → O=[N+]([O-])c1ccccc1O + O (water)", "reaction_enthalpy_kcal_per_mol": -33.8, "gibbs_energy_of_reaction_kcal_per_mol": -31.9}
{"reaction": "Oc1ccccc1 (phenol) + ClCl (chlorine) → Oc1cccc(Cl)c1 + Cl (hydrogen chloride)", "reaction_enthalpy_kcal_per_mol": -29.3, "gibbs_energy_of_reaction_kcal_per_mol": -28.8}
{"reaction": "NC(=O)c1ccc(CCO)cc1 → C=Cc1ccc(C(N)=O)cc1 + O (water)", "reaction_enthalpy_kcal_per_mol": 7.5, "gibbs_energy_of_reaction_kcal_per_mol": -3.8}
{"reaction": "NC(=O)c1ccc(CCO)cc1 + ClCl (chlorine) → NC(=O)c1ccc(CCO)c(Cl)c1 + Cl (hydrogen chloride)", "reaction_enthalpy_kcal_per_mol": -29.2, "gibbs_energy_of_reaction_kcal_per_mol": -28.5}
{"reaction": "C=CC=C(C)OC + [H][H] (hydrogen) → C=CCC(C)OC", "reaction_enthalpy_kcal_per_mol": -20.0, "gibbs_energy_of_reaction_kcal_per_mol": -11.8}
{"reaction": "C=CC=C(C)OC + Cl (hydrogen chloride) → COC(C)=CCCCl", "reaction_enthalpy_kcal_per_mol": -10.5, "gibbs_energy_of_reaction_kcal_per_mol": -0.2}
{"reaction": "CCC(N)C(=O)OCNC(C)=O + C (methane) → CC (ethane) + CCC(N)C(=O)OCNC=O", "reaction_enthalpy_kcal_per_mol": 9.5, "gibbs_energy_of_reaction_kcal_per_mol": 9.3}
{"reaction": "CCC(N)C(=O)OCNC(C)=O + O (water) → CC(=O)NCO + CCC(N)C(=O)O", "reaction_enthalpy_kcal_per_mol": 2.6, "gibbs_energy_of_reaction_kcal_per_mol": 0.7}